## Geometry and vibrations, calculated (gas phase, Å, at the energy minimum)

### CN(C)[C@@]1([N+](=O)[O-])[C@@H](C(=O)[C@H]2CCCN2)O[C@@H]2CN[C@@]21CN, C13H23N5O4

Frequencies (harmonic, cm-1): 23, 44, 48, 59, 75, 96, 110, 118, 128, 152, 161, 176, 199, 208, 225, 225, 236, 263, 272, 282, 301, 328, 345, 349, 364, 383, 420, 431, 476, 492, 553, 562, 580, 631, 674, 693, 726, 752, 770, 797, 821, 838, 843, 855, 871, 901, 925, 928, 935, 952, 966, 980, 998, 1014, 1026, 1042, 1052, 1065, 1071, 1082, 1084, 1086, 1114, 1124, 1130, 1147, 1175, 1184, 1196, 1203, 1206, 1211, 1222, 1236, 1267, 1269, 1280, 1290, 1308, 1318, 1318, 1332, 1342, 1346, 1350, 1367, 1370, 1384, 1393, 1404, 1431, 1457, 1485, 1488, 1490, 1496, 1497, 1503, 1504, 1507, 1513, 1518, 1531, 1616, 1666, 1769, 2985, 3032, 3038, 3040, 3050, 3051, 3056, 3065, 3082, 3085, 3101, 3104, 3106, 3110, 3112, 3115, 3120, 3134, 3152, 3489, 3514, 3540, 3599
Zero-point energy: 239.7 kcal/mol
Entropy at 298.15 K (vibrations below 60 cm^-1 counted as 60): 634.0 J/(mol K)
Rotational constants (GHz): 0.515, 0.213, 0.191

45
CN(C)[C@@]1([N+](=O)[O-])[C@@H](C(=O)[C@H]2CCCN2)O[C@@H]2CN[C@@]21CN
H -2.28 -0.72 -0.64
H 0.83 -1.19 0.96
C -0.59 2.11 -0.86
H -3.30 -0.29 1.96
H 3.04 -1.66 -2.28
O 2.88 1.80 1.51
O -1.23 0.15 2.18
C 1.10 0.85 0.34
H 0.98 -0.37 -2.69
O 1.78 0.22 2.51
C -3.19 -3.01 1.48
H 3.94 -0.29 -0.64
H 1.87 2.36 -1.91
H -4.85 -2.18 0.37
H -2.80 -2.93 2.49
H 4.18 1.90 -2.92
H -4.96 -1.84 2.10
N 3.51 1.19 -2.66
H -0.23 1.66 -1.77
C -2.28 -1.04 0.40
N 2.99 -0.55 -0.42
H -2.35 -3.01 -0.52
H -1.50 1.58 -0.55
C 2.65 1.68 -1.58
N 1.99 0.96 1.56
H -0.87 3.15 -1.07
N -3.54 -0.69 1.06
H 2.16 -2.48 -0.96
H -3.54 -4.02 1.32
C -0.03 2.84 1.36
C -4.27 -1.94 1.26
H 3.27 2.22 -0.86
H 0.75 2.89 2.11
C 1.25 -0.57 -1.65
H -1.12 -2.90 0.73
H -0.93 2.41 1.80
O 0.06 -0.85 -0.94
C 2.42 -1.52 -1.39
H -0.25 3.86 1.05
H 2.97 0.99 -3.49
C 0.24 -0.45 0.41
C -2.13 -2.59 0.46
C 2.03 0.50 -0.85
C -1.12 -0.37 1.09
N 0.44 2.13 0.17

### CN(C)[C@@]1([N+](=O)[O-])[C@@H](C(=O)[C@H]2CCCN2)O[C@H]2CN[C@@]21CN, C13H23N5O4

Frequencies (harmonic, cm-1): 21, 33, 57, 69, 82, 109, 122, 139, 160, 172, 181, 190, 214, 222, 228, 247, 263, 280, 286, 297, 318, 326, 342, 353, 360, 401, 410, 428, 494, 524, 535, 562, 582, 620, 654, 666, 704, 737, 747, 772, 819, 844, 866, 874, 878, 892, 897, 906, 923, 937, 942, 951, 961, 975, 998, 1021, 1046, 1075, 1078, 1087, 1108, 1116, 1133, 1147, 1156, 1158, 1171, 1182, 1191, 1199, 1205, 1219, 1231, 1246, 1257, 1270, 1271, 1292, 1308, 1314, 1324, 1332, 1340, 1346, 1351, 1360, 1368, 1380, 1383, 1446, 1457, 1458, 1483, 1485, 1490, 1493, 1503, 1505, 1508, 1512, 1530, 1533, 1534, 1582, 1628, 1763, 2982, 2997, 2999, 3010, 3016, 3039, 3055, 3083, 3086, 3092, 3094, 3096, 3099, 3108, 3118, 3138, 3159, 3164, 3188, 3506, 3507, 3538, 3603
Zero-point energy: 239.9 kcal/mol
Entropy at 298.15 K (vibrations below 60 cm^-1 counted as 60): 620.9 J/(mol K)
Rotational constants (GHz): 0.464, 0.223, 0.204

45
CN(C)[C@@]1([N+](=O)[O-])[C@@H](C(=O)[C@H]2CCCN2)O[C@H]2CN[C@@]21CN
O 2.44 0.16 -0.00
H 2.19 0.59 -2.24
H -3.24 0.21 -2.14
H 0.13 -0.66 2.01
C -1.49 1.02 0.57
N 2.03 -0.03 2.68
H -2.19 2.70 1.49
C 1.62 1.47 -2.49
H -0.68 2.66 -3.13
H 2.23 2.34 -2.28
O 0.19 -1.01 -3.49
H -0.44 1.24 0.75
H 2.83 -0.59 4.56
H -4.00 -1.62 -0.81
H -1.27 2.80 -1.45
N -3.12 0.38 -1.14
H -3.52 -0.72 0.66
H 2.38 -2.56 1.37
C 2.77 -0.97 3.55
C -0.39 2.71 -2.08
H 1.38 1.46 -3.56
O -1.47 0.37 -3.62
H 3.79 -1.14 3.18
H 2.56 -3.14 3.74
C -1.64 0.32 -0.79
C -3.28 -0.92 -0.38
H 2.67 0.52 2.14
C 1.97 -2.27 3.46
H -1.81 0.32 1.36
C 1.54 -2.28 2.00
C -1.80 -1.16 -0.71
N 0.41 1.56 -1.68
H 0.93 -1.46 -1.45
H -1.83 -1.58 -1.72
N -2.22 2.28 0.57
H -3.18 2.10 0.32
O -0.63 -1.64 -0.08
C 1.42 -0.41 0.33
C 0.40 -0.84 -0.72
H 0.23 3.60 -1.94
C 1.18 -0.80 1.77
N -0.57 -0.19 -3.00
C -0.31 0.35 -1.55
H 1.10 -2.21 4.11
H 0.70 -2.95 1.79

### OCCOc1cscc1CO, C7H10O3S

Frequencies (harmonic, cm-1): 45, 84, 114, 141, 168, 182, 246, 282, 307, 340, 390, 459, 481, 497, 606, 615, 621, 677, 761, 796, 815, 869, 883, 902, 913, 970, 1038, 1066, 1114, 1138, 1169, 1191, 1207, 1246, 1256, 1278, 1357, 1391, 1408, 1419, 1448, 1454, 1498, 1505, 1508, 1523, 1611, 3018, 3031, 3046, 3091, 3101, 3119, 3241, 3258, 3710, 3825
Zero-point energy: 105.0 kcal/mol
Entropy at 298.15 K (vibrations below 60 cm^-1 counted as 60): 434.3 J/(mol K)
Rotational constants (GHz): 1.541, 0.674, 0.511

21
OCCOc1cscc1CO
C -1.08 0.55 -2.47
C 0.41 -0.18 1.63
O -1.71 -0.60 -1.97
H 0.80 1.61 -2.28
H 2.91 0.44 -0.57
C 1.40 -0.71 2.39
H -1.44 -1.86 1.06
C 0.28 0.74 -1.86
H -0.99 0.43 -3.55
C 0.93 0.33 0.39
H 1.31 -1.17 3.36
H -1.45 0.84 1.82
H 0.89 -0.16 -2.02
H -1.76 -0.53 -1.01
C -1.05 -0.16 1.94
O -1.80 -0.97 1.02
H -1.22 -0.49 2.96
H -1.68 1.45 -2.28
O 0.06 0.92 -0.46
S 2.93 -0.62 1.63
C 2.27 0.15 0.25

### CC(=O)N[C@@H]1CCC(=O)[C@@H](C(N)=O)C1, C9H14N2O3

Frequencies (harmonic, cm-1): 54, 60, 69, 91, 97, 108, 156, 180, 232, 291, 326, 346, 381, 392, 411, 451, 461, 522, 534, 548, 568, 617, 636, 662, 711, 750, 781, 830, 874, 930, 952, 977, 1004, 1016, 1043, 1063, 1098, 1113, 1134, 1153, 1159, 1210, 1251, 1267, 1276, 1279, 1302, 1333, 1355, 1359, 1390, 1396, 1409, 1432, 1479, 1482, 1493, 1502, 1518, 1546, 1655, 1716, 1751, 1788, 3023, 3039, 3048, 3058, 3059, 3084, 3086, 3111, 3131, 3143, 3152, 3532, 3653, 3676
Zero-point energy: 146.9 kcal/mol
Entropy at 298.15 K (vibrations below 60 cm^-1 counted as 60): 494.3 J/(mol K)
Rotational constants (GHz): 1.194, 0.470, 0.379

28
CC(=O)N[C@@H]1CCC(=O)[C@@H](C(N)=O)C1
H 2.86 -1.18 -1.73
H -2.33 3.24 -1.59
H 1.99 0.17 -1.12
N -1.21 1.20 -0.55
H -1.96 -0.41 1.54
O 0.55 1.68 -1.86
H 0.16 0.82 1.83
H -0.14 -0.50 -0.89
C -1.53 -0.92 0.67
N 2.45 -0.71 -0.94
H 2.17 -0.63 2.01
O 2.34 -2.71 0.12
C 0.58 0.39 0.92
C -0.57 1.97 -1.46
H -0.47 -2.75 0.24
O 0.61 -2.28 3.05
C -1.30 3.19 -1.95
C -0.80 -2.19 1.12
C 1.39 -0.86 1.28
H -2.12 1.47 -0.22
C 0.44 -1.86 1.93
C -0.55 0.02 -0.02
H -1.44 -2.83 1.72
H -0.76 4.07 -1.63
H 1.22 1.15 0.48
H -2.35 -1.18 -0.00
H -1.31 3.17 -3.04
C 2.08 -1.52 0.09